# Bond dissociation enthalpies, computed (isolated molecules, 298.15 K, some bonds left out, machine-learned potential, ±0.6 kcal/mol)

## CN(CC(N)=O)Cc1cc(Oc2ccc3ncsc3c2)ncc1F

{"bond": "C-F", "radicals_formed": "CN(CC(N)=O)Cc1[c]cnc(Oc2ccc3ncsc3c2)c1 + fluorine atom, [F]", "bond_dissociation_enthalpy_kcal_per_mol": 125.7}
{"bond": "C-H", "radicals_formed": "CN(CC(N)=O)Cc1cc(Oc2[c]c3scnc3cc2)ncc1F + hydrogen atom, [H]", "bond_dissociation_enthalpy_kcal_per_mol": 115.3}
{"bond": "C-H", "radicals_formed": "CN(CC(N)=O)Cc1cc(Oc2[c]cc3ncsc3c2)ncc1F + hydrogen atom, [H]", "bond_dissociation_enthalpy_kcal_per_mol": 115.0}
{"bond": "N-H", "radicals_formed": "CN(CC([NH])=O)Cc1cc(Oc2ccc3ncsc3c2)ncc1F + hydrogen atom, [H]", "bond_dissociation_enthalpy_kcal_per_mol": 115.0}
{"bond": "C-H", "radicals_formed": "CN(CC(N)=O)Cc1cc(Oc2c[c]c3ncsc3c2)ncc1F + hydrogen atom, [H]", "bond_dissociation_enthalpy_kcal_per_mol": 114.5}
{"bond": "C-H", "radicals_formed": "CN(CC(N)=O)Cc1[c]c(Oc2ccc3ncsc3c2)ncc1F + hydrogen atom, [H]", "bond_dissociation_enthalpy_kcal_per_mol": 112.4}
{"bond": "C-H", "radicals_formed": "CN(CC(N)=O)Cc1cc(Oc2ccc3n[c]sc3c2)ncc1F + hydrogen atom, [H]", "bond_dissociation_enthalpy_kcal_per_mol": 111.1}
{"bond": "C-H", "radicals_formed": "CN(CC(N)=O)Cc1cc(Oc2ccc3ncsc3c2)n[c]c1F + hydrogen atom, [H]", "bond_dissociation_enthalpy_kcal_per_mol": 108.9}
{"bond": "C-N", "radicals_formed": "CN(C[C]=O)Cc1cc(Oc2ccc3ncsc3c2)ncc1F + amino radical, [NH2]", "bond_dissociation_enthalpy_kcal_per_mol": 101.8}
{"bond": "C-C", "radicals_formed": "[CH2]N(C)CC(N)=O + Fc1[c]cc(Oc2ccc3ncsc3c2)nc1", "bond_dissociation_enthalpy_kcal_per_mol": 100.2}
{"bond": "C-H", "radicals_formed": "[CH2]N(CC(N)=O)Cc1cc(Oc2ccc3ncsc3c2)ncc1F + hydrogen atom, [H]", "bond_dissociation_enthalpy_kcal_per_mol": 95.0}
{"bond": "C-H", "radicals_formed": "CN([CH]C(N)=O)Cc1cc(Oc2ccc3ncsc3c2)ncc1F + hydrogen atom, [H]", "bond_dissociation_enthalpy_kcal_per_mol": 89.7}
{"bond": "C-O", "radicals_formed": "CN(CC(N)=O)Cc1cc([O])ncc1F + [c]1ccc2ncsc2c1", "bond_dissociation_enthalpy_kcal_per_mol": 86.6}
{"bond": "C-H", "radicals_formed": "CN([CH]c1cc(Oc2ccc3ncsc3c2)ncc1F)CC(N)=O + hydrogen atom, [H]", "bond_dissociation_enthalpy_kcal_per_mol": 82.5}
{"bond": "C-C", "radicals_formed": "[CH2]N(C)Cc1cc(Oc2ccc3ncsc3c2)ncc1F + N[C]=O", "bond_dissociation_enthalpy_kcal_per_mol": 82.3}
{"bond": "C-O", "radicals_formed": "CN(CC(N)=O)Cc1c[c]ncc1F + [O]c1ccc2ncsc2c1", "bond_dissociation_enthalpy_kcal_per_mol": 80.5}
{"bond": "C-N", "radicals_formed": "methyl radical, [CH3] + NC(=O)C[N]Cc1cc(Oc2ccc3ncsc3c2)ncc1F", "bond_dissociation_enthalpy_kcal_per_mol": 80.2}
{"bond": "C-N", "radicals_formed": "C[N]Cc1cc(Oc2ccc3ncsc3c2)ncc1F + [CH2]C(N)=O", "bond_dissociation_enthalpy_kcal_per_mol": 78.5}
{"bond": "C-N", "radicals_formed": "C[N]CC(N)=O + [CH2]c1cc(Oc2ccc3ncsc3c2)ncc1F", "bond_dissociation_enthalpy_kcal_per_mol": 68.8}

## CN(CC1CCNC1)C(=O)O

{"bond": "C-O", "radicals_formed": "CN([C]=O)CC1CCNC1 + hydroxyl radical, [OH]", "bond_dissociation_enthalpy_kcal_per_mol": 108.1}
{"bond": "O-H", "radicals_formed": "CN(CC1CCNC1)C([O])=O + hydrogen atom, [H]", "bond_dissociation_enthalpy_kcal_per_mol": 107.5}
{"bond": "C-H", "radicals_formed": "CN(CC1[CH]CNC1)C(=O)O + hydrogen atom, [H]", "bond_dissociation_enthalpy_kcal_per_mol": 97.7}
{"bond": "C-N", "radicals_formed": "C[N]CC1CCNC1 + O=[C]O", "bond_dissociation_enthalpy_kcal_per_mol": 96.7}
{"bond": "C-H", "radicals_formed": "CN(C[C]1CCNC1)C(=O)O + hydrogen atom, [H]", "bond_dissociation_enthalpy_kcal_per_mol": 96.5}
{"bond": "C-H", "radicals_formed": "CN([CH]C1CCNC1)C(=O)O + hydrogen atom, [H]", "bond_dissociation_enthalpy_kcal_per_mol": 94.5}
{"bond": "C-H", "radicals_formed": "[CH2]N(CC1CCNC1)C(=O)O + hydrogen atom, [H]", "bond_dissociation_enthalpy_kcal_per_mol": 93.8}
{"bond": "C-N", "radicals_formed": "C[N]C(=O)O + [CH2]C1CCNC1", "bond_dissociation_enthalpy_kcal_per_mol": 92.5}
{"bond": "N-H", "radicals_formed": "CN(CC1CC[N]C1)C(=O)O + hydrogen atom, [H]", "bond_dissociation_enthalpy_kcal_per_mol": 92.2}
{"bond": "C-H", "radicals_formed": "CN(CC1[CH]NCC1)C(=O)O + hydrogen atom, [H]", "bond_dissociation_enthalpy_kcal_per_mol": 91.4}
{"bond": "C-H", "radicals_formed": "CN(CC1C[CH]NC1)C(=O)O + hydrogen atom, [H]", "bond_dissociation_enthalpy_kcal_per_mol": 91.3}
{"bond": "C-N", "radicals_formed": "methyl radical, [CH3] + O=C(O)[N]CC1CCNC1", "bond_dissociation_enthalpy_kcal_per_mol": 90.5}
{"bond": "C-C", "radicals_formed": "[CH2]N(C)C(=O)O + [CH]1CCNC1", "bond_dissociation_enthalpy_kcal_per_mol": 81.1}

## CN(CC=NO)C(=O)c1ncsn1

{"bond": "C-H", "radicals_formed": "CN(CC=NO)C(=O)c1n[c]sn1 + hydrogen atom, [H]", "bond_dissociation_enthalpy_kcal_per_mol": 112.9}
{"bond": "C-H", "radicals_formed": "CN(C[C]=NO)C(=O)c1ncsn1 + hydrogen atom, [H]", "bond_dissociation_enthalpy_kcal_per_mol": 106.6}
{"bond": "C-C", "radicals_formed": "CN([C]=O)CC=NO + [c]1ncsn1", "bond_dissociation_enthalpy_kcal_per_mol": 97.1}
{"bond": "C-H", "radicals_formed": "[CH2]N(CC=NO)C(=O)c1ncsn1 + hydrogen atom, [H]", "bond_dissociation_enthalpy_kcal_per_mol": 94.1}
{"bond": "C-N", "radicals_formed": "C[N]CC=NO + O=[C]c1ncsn1", "bond_dissociation_enthalpy_kcal_per_mol": 93.0}
{"bond": "C-N", "radicals_formed": "methyl radical, [CH3] + O=C([N]CC=NO)c1ncsn1", "bond_dissociation_enthalpy_kcal_per_mol": 92.2}
{"bond": "C-C", "radicals_formed": "[CH2]N(C)C(=O)c1ncsn1 + [CH]=NO", "bond_dissociation_enthalpy_kcal_per_mol": 89.8}
{"bond": "O-H", "radicals_formed": "CN(CC=N[O])C(=O)c1ncsn1 + hydrogen atom, [H]", "bond_dissociation_enthalpy_kcal_per_mol": 84.5}
{"bond": "C-H", "radicals_formed": "CN([CH]C=NO)C(=O)c1ncsn1 + hydrogen atom, [H]", "bond_dissociation_enthalpy_kcal_per_mol": 81.4}
{"bond": "C-N", "radicals_formed": "C[N]C(=O)c1ncsn1 + [CH2]C=NO", "bond_dissociation_enthalpy_kcal_per_mol": 76.1}
{"bond": "N-O", "radicals_formed": "CN(CC=[N])C(=O)c1ncsn1 + hydroxyl radical, [OH]", "bond_dissociation_enthalpy_kcal_per_mol": 62.0}

## CN(CC=NOB(O)O)C(N)c1nnno1

{"bond": "B-O", "radicals_formed": "CN(CC=NO[B]O)C(N)c1nnno1 + hydroxyl radical, [OH]", "bond_dissociation_enthalpy_kcal_per_mol": 150.4}
{"bond": "O-H", "radicals_formed": "CN(CC=NOB([O])O)C(N)c1nnno1 + hydrogen atom, [H]", "bond_dissociation_enthalpy_kcal_per_mol": 121.1}
{"bond": "B-O", "radicals_formed": "CN(CC=N[O])C(N)c1nnno1 + O[B]O", "bond_dissociation_enthalpy_kcal_per_mol": 112.3}
{"bond": "C-H", "radicals_formed": "CN(C[C]=NOB(O)O)C(N)c1nnno1 + hydrogen atom, [H]", "bond_dissociation_enthalpy_kcal_per_mol": 104.9}
{"bond": "N-H", "radicals_formed": "CN(CC=NOB(O)O)C([NH])c1nnno1 + hydrogen atom, [H]", "bond_dissociation_enthalpy_kcal_per_mol": 103.0}
{"bond": "C-H", "radicals_formed": "[CH2]N(CC=NOB(O)O)C(N)c1nnno1 + hydrogen atom, [H]", "bond_dissociation_enthalpy_kcal_per_mol": 93.6}
{"bond": "C-C", "radicals_formed": "[CH2]N(C)C(N)c1nnno1 + [CH]=NOB(O)O", "bond_dissociation_enthalpy_kcal_per_mol": 91.4}
{"bond": "C-N", "radicals_formed": "methyl radical, [CH3] + NC([N]CC=NOB(O)O)c1nnno1", "bond_dissociation_enthalpy_kcal_per_mol": 80.7}
{"bond": "C-H", "radicals_formed": "CN(CC=NOB(O)O)[C](N)c1nnno1 + hydrogen atom, [H]", "bond_dissociation_enthalpy_kcal_per_mol": 76.9}
{"bond": "C-N", "radicals_formed": "CN([CH]c1nnno1)CC=NOB(O)O + amino radical, [NH2]", "bond_dissociation_enthalpy_kcal_per_mol": 68.1}
{"bond": "C-N", "radicals_formed": "C[N]C(N)c1nnno1 + [CH2]C=NOB(O)O", "bond_dissociation_enthalpy_kcal_per_mol": 66.6}
{"bond": "N-O", "radicals_formed": "CN(CC=[N])C(N)c1nnno1 + [O]B(O)O", "bond_dissociation_enthalpy_kcal_per_mol": 62.2}
{"bond": "C-N", "radicals_formed": "C[N]CC=NOB(O)O + N[CH]c1nnno1", "bond_dissociation_enthalpy_kcal_per_mol": 58.9}

## CN(CCO)c1nnsn1

{"bond": "C-N", "radicals_formed": "C[N]CCO + [c]1nnsn1", "bond_dissociation_enthalpy_kcal_per_mol": 105.5}
{"bond": "O-H", "radicals_formed": "CN(CC[O])c1nnsn1 + hydrogen atom, [H]", "bond_dissociation_enthalpy_kcal_per_mol": 105.3}
{"bond": "C-O", "radicals_formed": "[CH2]CN(C)c1nnsn1 + hydroxyl radical, [OH]", "bond_dissociation_enthalpy_kcal_per_mol": 95.2}
{"bond": "C-H", "radicals_formed": "CN(C[CH]O)c1nnsn1 + hydrogen atom, [H]", "bond_dissociation_enthalpy_kcal_per_mol": 93.1}
{"bond": "C-H", "radicals_formed": "CN([CH]CO)c1nnsn1 + hydrogen atom, [H]", "bond_dissociation_enthalpy_kcal_per_mol": 92.9}
{"bond": "C-H", "radicals_formed": "[CH2]N(CCO)c1nnsn1 + hydrogen atom, [H]", "bond_dissociation_enthalpy_kcal_per_mol": 91.7}
{"bond": "C-N", "radicals_formed": "C[N]c1nnsn1 + [CH2]CO", "bond_dissociation_enthalpy_kcal_per_mol": 80.5}
{"bond": "C-C", "radicals_formed": "[CH2]N(C)c1nnsn1 + [CH2]O", "bond_dissociation_enthalpy_kcal_per_mol": 79.8}
{"bond": "C-N", "radicals_formed": "methyl radical, [CH3] + OCC[N]c1nnsn1", "bond_dissociation_enthalpy_kcal_per_mol": 77.6}

## CN(CCOc1nnsn1)CS(N)(=O)=O

{"bond": "C-O", "radicals_formed": "CN(CC[O])CS(N)(=O)=O + [c]1nnsn1", "bond_dissociation_enthalpy_kcal_per_mol": 113.3}
{"bond": "N-H", "radicals_formed": "CN(CCOc1nnsn1)CS([NH])(=O)=O + hydrogen atom, [H]", "bond_dissociation_enthalpy_kcal_per_mol": 108.8}
{"bond": "C-H", "radicals_formed": "CN(C[CH]Oc1nnsn1)CS(N)(=O)=O + hydrogen atom, [H]", "bond_dissociation_enthalpy_kcal_per_mol": 101.1}
{"bond": "C-H", "radicals_formed": "CN([CH]COc1nnsn1)CS(N)(=O)=O + hydrogen atom, [H]", "bond_dissociation_enthalpy_kcal_per_mol": 94.4}
{"bond": "C-H", "radicals_formed": "[CH2]N(CCOc1nnsn1)CS(N)(=O)=O + hydrogen atom, [H]", "bond_dissociation_enthalpy_kcal_per_mol": 93.7}
{"bond": "C-H", "radicals_formed": "CN([CH]S(N)(=O)=O)CCOc1nnsn1 + hydrogen atom, [H]", "bond_dissociation_enthalpy_kcal_per_mol": 91.4}
{"bond": "C-C", "radicals_formed": "[CH2]N(C)CS(N)(=O)=O + [CH2]Oc1nnsn1", "bond_dissociation_enthalpy_kcal_per_mol": 84.1}
{"bond": "C-N", "radicals_formed": "C[N]CCOc1nnsn1 + [CH2]S(N)(=O)=O", "bond_dissociation_enthalpy_kcal_per_mol": 83.6}
{"bond": "C-N", "radicals_formed": "C[N]CS(N)(=O)=O + [CH2]COc1nnsn1", "bond_dissociation_enthalpy_kcal_per_mol": 83.4}
{"bond": "C-N", "radicals_formed": "methyl radical, [CH3] + NS(=O)(=O)C[N]CCOc1nnsn1", "bond_dissociation_enthalpy_kcal_per_mol": 81.2}
{"bond": "N-S", "radicals_formed": "CN(CCOc1nnsn1)C[S](=O)=O + amino radical, [NH2]", "bond_dissociation_enthalpy_kcal_per_mol": 71.9}
{"bond": "C-S", "radicals_formed": "[CH2]N(C)CCOc1nnsn1 + N[S](=O)=O", "bond_dissociation_enthalpy_kcal_per_mol": 69.6}

## CN(CF)c1ncon1

{"bond": "C-H", "radicals_formed": "CN(CF)c1n[c]on1 + hydrogen atom, [H]", "bond_dissociation_enthalpy_kcal_per_mol": 118.7}
{"bond": "C-N", "radicals_formed": "C[N]CF + [c]1ncon1", "bond_dissociation_enthalpy_kcal_per_mol": 110.4}
{"bond": "C-F", "radicals_formed": "[CH2]N(C)c1ncon1 + fluorine atom, [F]", "bond_dissociation_enthalpy_kcal_per_mol": 110.0}
{"bond": "C-H", "radicals_formed": "CN([CH]F)c1ncon1 + hydrogen atom, [H]", "bond_dissociation_enthalpy_kcal_per_mol": 99.1}
{"bond": "C-H", "radicals_formed": "[CH2]N(CF)c1ncon1 + hydrogen atom, [H]", "bond_dissociation_enthalpy_kcal_per_mol": 96.6}
{"bond": "C-N", "radicals_formed": "C[N]c1ncon1 + [CH2]F", "bond_dissociation_enthalpy_kcal_per_mol": 86.5}
{"bond": "C-N", "radicals_formed": "methyl radical, [CH3] + FC[N]c1ncon1", "bond_dissociation_enthalpy_kcal_per_mol": 82.5}

## CN(CN(N)P(C)C)C1(Cl)CN1

{"bond": "C-H", "radicals_formed": "CN(CN(N)P(C)C)C1(Cl)[CH]N1 + hydrogen atom, [H]", "bond_dissociation_enthalpy_kcal_per_mol": 106.1}
{"bond": "C-H", "radicals_formed": "[CH2]P(C)N(N)CN(C)C1(Cl)CN1 + hydrogen atom, [H]", "bond_dissociation_enthalpy_kcal_per_mol": 99.8}
{"bond": "N-H", "radicals_formed": "CN(CN(N)P(C)C)C1(Cl)C[N]1 + hydrogen atom, [H]", "bond_dissociation_enthalpy_kcal_per_mol": 95.2}
{"bond": "C-H", "radicals_formed": "[CH2]N(CN(N)P(C)C)C1(Cl)CN1 + hydrogen atom, [H]", "bond_dissociation_enthalpy_kcal_per_mol": 94.5}
{"bond": "C-H", "radicals_formed": "CN([CH]N(N)P(C)C)C1(Cl)CN1 + hydrogen atom, [H]", "bond_dissociation_enthalpy_kcal_per_mol": 93.7}
{"bond": "C-N", "radicals_formed": "C[N]CN(N)P(C)C + Cl[C]1CN1", "bond_dissociation_enthalpy_kcal_per_mol": 88.5}
{"bond": "C-Cl", "radicals_formed": "CN(CN(N)P(C)C)[C]1CN1 + chlorine atom, [Cl]", "bond_dissociation_enthalpy_kcal_per_mol": 86.8}
{"bond": "N-H", "radicals_formed": "CN(CN([NH])P(C)C)C1(Cl)CN1 + hydrogen atom, [H]", "bond_dissociation_enthalpy_kcal_per_mol": 80.2}
{"bond": "C-N", "radicals_formed": "methyl radical, [CH3] + CP(C)N(N)C[N]C1(Cl)CN1", "bond_dissociation_enthalpy_kcal_per_mol": 78.4}
{"bond": "C-N", "radicals_formed": "C[N]C1(Cl)CN1 + [CH2]N(N)P(C)C", "bond_dissociation_enthalpy_kcal_per_mol": 74.8}
{"bond": "C-P", "radicals_formed": "C[P]N(N)CN(C)C1(Cl)CN1 + methyl radical, [CH3]", "bond_dissociation_enthalpy_kcal_per_mol": 72.4}
{"bond": "C-N", "radicals_formed": "[CH2]N(C)C1(Cl)CN1 + CP(C)[N]N", "bond_dissociation_enthalpy_kcal_per_mol": 62.4}
{"bond": "N-P", "radicals_formed": "CN(C[N]N)C1(Cl)CN1 + C[P]C", "bond_dissociation_enthalpy_kcal_per_mol": 57.8}
{"bond": "N-N", "radicals_formed": "CN(C[N]P(C)C)C1(Cl)CN1 + amino radical, [NH2]", "bond_dissociation_enthalpy_kcal_per_mol": 57.6}